## Electron affinities of radicals, calculated (isolated molecules, 298.15 K, from a machine-learned potential, ±2 kJ/mol)

{"radical": "O=C([N]C(CO)CO)c1ccccc1", "anion": "O=C([N-]C(CO)CO)c1ccccc1", "electron_affinity_kj_per_mol": 337.7}
{"radical": "[O]CC(CO)NC(=O)c1ccccc1", "anion": "O=C(NC(C[O-])CO)c1ccccc1", "electron_affinity_kj_per_mol": 297.0}
{"radical": "FC1=NC=C[N]1", "anion": "Fc1ncc[n-]1", "electron_affinity_kj_per_mol": 266.5}
{"radical": "[O]Nc1cnc2[nH]ccc2c1", "anion": "[O-]Nc1cnc2[nH]ccc2c1", "electron_affinity_kj_per_mol": 96.9}
{"radical": "O[N]c1cnc2[nH]ccc2c1", "anion": "O[N-]c1cnc2[nH]ccc2c1", "electron_affinity_kj_per_mol": 120.1}
{"radical": "ONc1cnc2c(c1)C=C[N]2", "anion": "ONc1cnc2[n-]ccc2c1", "electron_affinity_kj_per_mol": 268.6}
{"radical": "CC(C[S])Cc1ccccc1", "anion": "CC(C[S-])Cc1ccccc1", "electron_affinity_kj_per_mol": 214.7}
{"radical": "NC1CC([N]O)Cc2ccnnc2S1", "anion": "NC1CC([N-]O)Cc2ccnnc2S1", "electron_affinity_kj_per_mol": 106.8}
{"radical": "NC1CC(N[O])Cc2ccnnc2S1", "anion": "NC1CC(N[O-])Cc2ccnnc2S1", "electron_affinity_kj_per_mol": 140.3}